Conformers of C[C@@H]1CC[C@@H]2CCS[C@]2(N(C)CO)CO1 (computed, gas phase, atoms numbered as in the SMILES, hydrogens last, machine-learned potential, ±0.4 kJ/mol)

conformer,shape,ΔE (kJ/mol)
1,S8-C9-N10-C11 -79°; C9-N10-C12-O13 150°; N10-C12-O13-H34 -45°,0.00
2,S8-C9-N10-C11 -76°; C9-N10-C12-O13 152°; N10-C12-O13-H34 -48°,3.20
3,S8-C9-N10-C11 151°; C9-N10-C12-O13 -89°; N10-C12-O13-H34 37°; hydrogen bond O13-H···O15 1.97 Å,7.74
4,S8-C9-N10-C11 162°; C9-N10-C12-O13 63°; N10-C12-O13-H34 -87°,12.01
5,S8-C9-N10-C11 169°; C9-N10-C12-O13 -81°; N10-C12-O13-H34 86°,14.33